Bonds broken and formed, computed (isolated molecules, 298.15 K, bond dissociation enthalpies in kJ/mol, ±3 kJ/mol)

CC(=O)CC(=N)OCc1ccc([N+](=O)[O-])cc1 + hydrogen chloride (Cl) → CC(=O)C(Cl)C(=N)OCc1ccc([N+](=O)[O-])cc1 + hydrogen ([H][H])
Broken: C-H in CC(=O)CC(=N)OCc1ccc([N+](=O)[O-])cc1 372, Cl-H in hydrogen chloride (Cl) 431
Formed: C-Cl in CC(=O)C(Cl)C(=N)OCc1ccc([N+](=O)[O-])cc1 290, H-H in hydrogen ([H][H]) 435
ΔH = 803 - 725 = 78 kJ/mol

NC1CNCCCO1 + hydrogen fluoride (F) → NF + C1CNCCOC1
Broken: N-C in NC1CNCCCO1 379, F-H in hydrogen fluoride (F) 570
Formed: N-F in NF 292, C-H in C1CNCCOC1 408
ΔH = 949 - 700 = 249 kJ/mol

COc1ccc(C(Cl)CCc2ccccc2)cc1 + ammonia (N) → COc1ccc(C(Cl)CN)cc1 + toluene (Cc1ccccc1)
Broken: C-C in COc1ccc(C(Cl)CCc2ccccc2)cc1 330, N-H in ammonia (N) 449
Formed: C-N in COc1ccc(C(Cl)CN)cc1 363, C-H in toluene (Cc1ccccc1) 375
ΔH = 779 - 738 = 41 kJ/mol